# Bond dissociation enthalpy by substituent, calculated (gas phase, 298.15 K, from a machine-learned potential, ±0.6 kcal/mol)

{"substituent": "phenyl", "molecule": "COC(=O)c1cnc(-c2ccccc2)cn1", "product": "COC(=O)c1cnc(-c2ccccc2)[c]n1 + [H]", "bond_dissociation_enthalpy_kcal_per_mol": 105.4}
{"substituent": "amino", "molecule": "COC(=O)c1cnc(N)cn1", "product": "COC(=O)c1cnc(N)[c]n1 + [H]", "bond_dissociation_enthalpy_kcal_per_mol": 105.5}
{"substituent": "vinyl", "molecule": "C=Cc1cnc(C(=O)OC)cn1", "product": "C=Cc1[c]nc(C(=O)OC)cn1 + [H]", "bond_dissociation_enthalpy_kcal_per_mol": 106.6}
{"substituent": "cyclopropyl", "molecule": "COC(=O)c1cnc(C2CC2)cn1", "product": "COC(=O)c1cnc(C2CC2)[c]n1 + [H]", "bond_dissociation_enthalpy_kcal_per_mol": 107.0}
{"substituent": "aminomethyl", "molecule": "COC(=O)c1cnc(CN)cn1", "product": "COC(=O)c1cnc(CN)[c]n1 + [H]", "bond_dissociation_enthalpy_kcal_per_mol": 107.1}
{"substituent": "hydroxymethyl", "molecule": "COC(=O)c1cnc(CO)cn1", "product": "COC(=O)c1cnc(CO)[c]n1 + [H]", "bond_dissociation_enthalpy_kcal_per_mol": 107.1}
{"substituent": "acetoxy", "molecule": "COC(=O)c1cnc(OC(C)=O)cn1", "product": "COC(=O)c1cnc(OC(C)=O)[c]n1 + [H]", "bond_dissociation_enthalpy_kcal_per_mol": 108.1}
{"substituent": "chloro", "molecule": "COC(=O)c1cnc(Cl)cn1", "product": "COC(=O)c1cnc(Cl)[c]n1 + [H]", "bond_dissociation_enthalpy_kcal_per_mol": 108.8}